Enthalpies of isomers of C11H18O, calculated (gas phase, 298.15 K, machine-learned potential, ±0.01 eV)

| isomer | ΔH relative to the lowest isomer listed (eV) |
| --- | --- |
| CC(C)(C)/C=C(/C1CC1)[C@H]1CO1 | 0.028 |
| CC(C)(C)/C=C(\C1CC1)[C@H]1CO1 | 0.000 |